Calculated isomers (gas phase, 298.15 K)

**C9H8N2O2 (±2 kJ/mol)**

isomer: ΔH relative to the lowest isomer listed (kJ/mol)
c1cc(COc2cnco2)ccn1: 115
c1ccc(OCc2cocn2)nc1: 70
COC(=O)c1ccc2cn[nH]c2c1: 0

**C4H2FNO3 (±1.7 kJ/mol)**

O=[N+]([O-])c1cocc1F: 381
O=[N+]([O-])c1ccc(F)o1: 357
O=C(O)c1cc(F)no1: 113
O=C(O)c1cc(F)on1: 113
O=C(O)c1nc(F)co1: 21
O=C(O)c1ncoc1F: 18
O=C(O)c1coc(F)n1: 0

**C13H14F3N (±3 kJ/mol)**

C[C@@H]1C[C@H](/C=C/c2ccc(C(F)(F)F)cn2)C1: 170
CC(C)(C)c1cccc2cc(C(F)(F)F)[nH]c12: 23
CC(C)(C)c1ccc2c(C(F)(F)F)c[nH]c2c1: 11
CC(C)(C)c1c[nH]c2cc(C(F)(F)F)ccc12: 8
CC(C)(C)c1cc2cccc(C(F)(F)F)c2[nH]1: 0

**C8H14N2 (±0.8 kJ/mol)**

CC#CC/C(=N/C)N(C)C: 17
CC#CC/C(=N\C)N(C)C: 0